**Computed bonds broken and formed (gas phase, 298.15 K, bond dissociation enthalpies in kJ/mol, machine-learned potential, ±2 kJ/mol)**

N#CCOC(=O)CC(=O)O + methane (C) -> COC(=O)CC(=O)OCC#N + hydrogen ([H][H])
Broken: O-H in N#CCOC(=O)CC(=O)O 466, C-H in methane (C) 438
Formed: O-C in COC(=O)CC(=O)OCC#N 376, H-H in hydrogen ([H][H]) 435
ΔH = 904 - 811 = 93 kJ/mol

N#Cc1ccc(OC(=O)CC(=O)O)cc1 + chlorine (ClCl) -> hydrogen chloride (Cl) + N#Cc1ccc(OC(=O)CC(=O)O)c(Cl)c1
Broken: H-C in N#Cc1ccc(OC(=O)CC(=O)O)cc1 481, Cl-Cl in chlorine (ClCl) 242
Formed: H-Cl in hydrogen chloride (Cl) 431, C-Cl in N#Cc1ccc(OC(=O)CC(=O)O)c(Cl)c1 404
ΔH = 723 - 835 = -112 kJ/mol

NC(=O)OC(=O)CC(=O)O + hydrogen fluoride (F) -> O=C(O)CF + NC(=O)OC=O
Broken: C-C in NC(=O)OC(=O)CC(=O)O 354, F-H in hydrogen fluoride (F) 570
Formed: C-F in O=C(O)CF 435, C-H in NC(=O)OC=O 412
ΔH = 924 - 847 = 77 kJ/mol

O=C(O)CC(=O)OC(F)F + ammonia (N) -> NC(=O)CC(=O)O + OC(F)F
Broken: C-O in O=C(O)CC(=O)OC(F)F 425, N-H in ammonia (N) 449
Formed: C-N in NC(=O)CC(=O)O 427, O-H in OC(F)F 483
ΔH = 874 - 910 = -36 kJ/mol

O=C(O)CC(=O)OC1CO1 + hydrogen peroxide (OO) -> hydroxyoxirane (OC1CO1) + O=C(O)CC(=O)OO
Broken: C-O in O=C(O)CC(=O)OC1CO1 410, O-O in hydrogen peroxide (OO) 210
Formed: C-O in hydroxyoxirane (OC1CO1) 442, O-O in O=C(O)CC(=O)OO 194
ΔH = 620 - 636 = -16 kJ/mol